Calculated positions (bohr), displacements from the relaxed shape (bohr), forces (hartree/bohr, ±0.00018) and work on the way back, half of force times distance (hartree), distorted molecules. Atoms in the order of the SMILES, hydrogens last

CC#C/C=C\CC=O

atom x y z dx dy dz Fx Fy Fz work
C1 -1.200 3.431 4.970 0.284 0.209 -0.062 0.1090 -0.2783 0.1642 0.0187
C2 0.094 1.692 3.370 0.042 -0.033 0.070 0.0536 -0.0601 -0.0970 0.0013
C3 1.158 0.347 1.649 -0.171 -0.128 -0.226 -0.0926 0.0928 0.1197 0.0115
C4 2.708 -1.041 0.249 -0.171 -0.051 0.019 0.0348 -0.0599 -0.1126 0.0025
C5 2.245 -2.343 -2.062 0.241 -0.052 -0.300 -0.1873 0.0988 0.1405 0.0462
C6 -0.655 -2.800 -2.867 0.049 -0.472 -0.284 0.0042 0.1366 0.0992 0.0462
C7 -1.141 -0.357 -4.631 -0.078 0.226 0.182 -0.1172 -0.5037 -0.1070 0.0621
O8 -1.647 -1.086 -6.810 0.170 0.164 0.048 -0.0097 0.0329 0.0104 -0.0021
H9 -3.187 2.300 5.545 -0.001 0.104 -0.019 0.0531 0.0141 0.0074 -0.0006
H10 -0.009 3.868 6.560 0.419 0.212 -0.182 -0.0083 0.0092 0.0072 0.0014
H11 -2.114 4.532 4.274 -0.064 -0.463 0.116 -0.1649 0.2596 -0.1585 0.0640
H12 4.649 -0.805 0.580 -0.231 0.238 -0.075 0.0271 0.0004 0.0113 0.0035
H13 3.398 -3.353 -2.836 0.060 -0.015 0.068 0.1417 -0.1052 -0.0891 -0.0020
H14 -1.692 -4.580 -2.857 -0.383 -0.364 0.275 0.0104 0.0046 -0.0232 0.0060
H15 -1.683 -1.652 -0.924 0.211 -0.014 0.119 0.0234 -0.0404 -0.0406 -0.0003
H16 -0.669 1.106 -4.502 -0.120 -0.303 -0.043 0.1228 0.3986 0.0681 0.0692

Sum of the work: 0.3276 hartree. Energy above the relaxed shape: 0.3040 hartree

C[C@@H](N)C1CCC1

atom x y z dx dy dz Fx Fy Fz work
C1 2.130 -3.168 -1.607 -0.071 0.043 0.077 0.0004 0.0279 -0.0554 0.0015
C2 -0.239 -1.794 -0.986 0.026 0.126 -0.001 -0.0440 -0.0554 -0.0324 0.0040
N3 -1.874 -3.680 0.262 0.048 0.072 0.004 -0.0094 -0.0321 -0.0121 0.0014
C4 0.045 0.207 0.741 -0.135 -0.058 -0.056 0.0576 0.0790 0.0700 0.0081
C5 -2.151 2.006 1.501 -0.079 -0.002 0.035 0.0480 0.0126 0.0027 0.0019
C6 -0.234 4.305 1.375 -0.014 0.041 -0.031 0.0182 -0.0788 0.0700 0.0028
C7 1.600 2.853 -0.181 0.014 0.229 0.013 -0.0089 -0.0796 -0.0111 0.0092
H8 3.368 -1.839 -2.572 -0.116 0.047 0.025 0.0058 -0.0001 -0.0021 0.0004
H9 1.824 -4.697 -2.921 -0.047 0.080 0.065 -0.0054 -0.0052 -0.0048 0.0002
H10 3.108 -3.891 -0.104 0.007 0.070 -0.112 0.0186 -0.0155 0.0461 0.0031
H11 -1.211 -1.060 -2.711 -0.097 0.081 0.006 0.0110 -0.0041 0.0029 0.0007
H12 -2.349 -5.233 -0.880 -0.029 -0.032 0.045 0.0130 0.0238 0.0112 0.0003
H13 -3.552 -2.952 0.734 0.041 -0.020 0.030 -0.0094 0.0088 0.0044 0.0002
H14 1.048 -0.469 2.504 -0.016 -0.030 -0.021 -0.0116 0.0044 -0.0163 -0.0002
H15 -3.276 2.162 -0.095 0.127 0.058 0.013 -0.0349 0.0021 -0.0268 0.0023
H16 -3.157 1.707 3.248 -0.055 0.063 0.041 -0.0041 -0.0025 0.0010 -0.0001
H17 -0.772 5.851 0.522 0.113 -0.184 -0.080 -0.0362 0.0877 -0.0333 0.0088
H18 0.514 4.603 3.327 -0.051 -0.023 0.054 -0.0049 0.0047 -0.0176 0.0004
H19 1.224 2.733 -2.197 -0.009 -0.146 0.012 -0.0030 0.0167 -0.0045 0.0012
H20 3.639 2.834 0.044 0.034 0.064 -0.116 -0.0010 0.0057 0.0080 0.0003

Sum of the work: 0.0468 hartree. Energy above the relaxed shape: 0.0464 hartree

O=C(O)[C@@H]1C[C@H]2CCC[C@@H]1C2

atom x y z dx dy dz Fx Fy Fz work
O1 -0.498 -4.755 3.711 0.018 -0.004 -0.114 0.0232 0.0017 0.0341 0.0017
C2 0.138 -4.666 1.510 0.230 -0.142 -0.090 -0.0592 0.0702 0.1167 0.0170
O3 -0.504 -6.291 0.064 -0.101 0.170 0.103 -0.0409 -0.1993 -0.1261 0.0214
C4 0.605 -2.484 0.085 -0.109 -0.333 -0.179 0.0309 0.1483 0.0588 0.0316
C5 1.729 -0.258 2.046 -0.234 -0.039 -0.017 0.0849 -0.0152 -0.0105 0.0095
C6 0.269 2.357 1.837 -0.027 0.196 -0.097 0.0277 -0.0684 0.0307 0.0086
C7 1.229 4.075 -0.492 0.164 0.181 -0.241 -0.1182 -0.0987 0.0151 0.0204
C8 1.207 2.342 -2.919 -0.030 -0.095 -0.179 -0.0012 0.0951 0.0429 0.0083
C9 -0.998 0.789 -3.041 0.050 0.073 0.110 -0.0551 -0.0337 -0.0969 0.0079
C10 -1.440 -0.666 -0.803 0.244 0.124 -0.038 -0.1164 -0.1325 0.0201 0.0228
C11 -2.132 0.807 1.388 0.176 -0.227 0.001 -0.0576 0.1313 -0.0194 0.0200
H12 -1.114 -8.025 0.715 -0.105 -0.156 -0.236 0.0173 0.0540 -0.0024 0.0048
H13 1.755 -2.934 -1.327 -0.180 -0.227 -0.029 0.0540 -0.0121 -0.0622 0.0026
H14 3.817 0.085 1.565 -0.097 -0.080 0.037 -0.0219 -0.0097 0.0100 -0.0016
H15 1.642 -1.244 3.922 -0.315 -0.262 -0.052 -0.0019 0.0212 -0.0140 0.0021
H16 0.433 3.048 3.849 0.089 -0.158 0.141 -0.0044 0.0099 -0.0279 0.0029
H17 -0.270 5.394 -0.521 0.059 -0.015 -0.102 -0.0101 0.0261 -0.0112 -0.0001
H18 2.808 4.759 0.145 -0.073 -0.028 -0.013 0.0957 0.0434 0.0197 0.0042
H19 1.506 3.738 -4.328 0.069 -0.005 -0.004 -0.0008 -0.0003 -0.0279 0.0000
H20 2.744 1.258 -2.705 -0.209 -0.029 0.024 0.0614 -0.0414 -0.0012 0.0058
H21 -0.805 -0.584 -4.706 -0.116 -0.017 0.020 0.0058 0.0126 0.0199 0.0002
H22 -2.832 1.666 -3.731 -0.134 -0.184 -0.077 0.0219 0.0038 0.0197 0.0026
H23 -3.399 -2.256 -0.965 -0.197 -0.132 0.198 0.0473 0.0477 -0.0133 0.0091
H24 -2.960 -0.210 2.919 0.058 -0.219 -0.109 0.0037 -0.0044 0.0135 0.0001
H25 -3.562 2.527 0.770 0.141 0.079 -0.066 0.0140 -0.0495 0.0120 0.0014

Sum of the work: 0.2037 hartree. Energy above the relaxed shape: 0.2069 hartree

CS(=O)(=O)/C=C\CC1CC1

atom x y z dx dy dz Fx Fy Fz work
C1 -4.857 -0.858 -2.724 0.511 -0.082 -0.197 -0.5352 -0.1000 0.3622 0.1683
S2 -3.966 -0.416 0.481 0.243 -0.135 -0.082 -0.1777 -0.0080 0.0014 0.0211
O3 -6.128 -0.635 2.236 0.100 0.140 -0.064 0.0283 -0.0249 -0.0293 -0.0006
O4 -3.008 1.970 0.640 -0.045 -0.158 0.057 0.0838 0.0996 0.0013 0.0097
C5 -2.318 -2.926 0.550 -0.322 -0.197 -0.429 0.1687 -0.0504 0.0305 0.0287
C6 0.411 -2.559 -0.082 0.000 0.137 -0.307 -0.0369 -0.0835 0.0770 0.0175
C7 2.095 -0.554 -1.059 0.266 0.104 0.067 -0.0571 -0.0061 0.0336 0.0068
C8 4.129 0.170 0.737 0.207 -0.203 0.212 -0.2641 0.1883 -0.0277 0.0494
C9 3.078 2.357 2.463 -0.190 0.038 -0.020 0.1222 -0.0157 0.0169 0.0121
C10 4.944 3.052 0.019 0.193 -0.010 -0.153 0.0019 -0.0576 0.0822 0.0058
H11 -6.231 -2.596 -2.432 -0.050 0.061 0.218 0.0438 0.0283 -0.0312 0.0036
H12 -7.157 0.991 -2.422 -0.342 0.337 0.402 0.0674 -0.0410 -0.0203 0.0225
H13 -3.683 -0.492 -3.545 0.147 0.045 0.321 0.4033 0.1184 -0.3176 0.0187
H14 -2.803 -4.347 2.047 -0.006 -0.025 0.069 0.0058 0.0101 -0.0251 0.0010
H15 1.741 -4.061 0.820 0.226 0.302 0.128 -0.0339 0.0114 -0.0191 0.0033
H16 2.763 -1.300 -2.674 0.121 0.162 0.172 0.0277 -0.0191 -0.0651 0.0055
H17 0.604 0.785 -1.404 0.024 -0.098 0.259 0.0179 0.0334 -0.0099 0.0027
H18 5.686 -0.386 0.835 0.303 0.584 -0.187 0.2286 -0.1198 0.0315 0.0033
H19 1.190 2.993 2.239 -0.126 0.090 -0.339 -0.0119 -0.0016 -0.0005 -0.0008
H20 4.130 2.567 4.432 -0.123 0.314 0.166 -0.0327 -0.0030 -0.0440 0.0021
H21 7.093 3.161 0.221 0.361 -0.333 -0.178 -0.0418 0.0154 -0.0039 0.0098
H22 3.685 3.936 -1.153 -0.100 -0.224 0.098 -0.0084 0.0257 -0.0430 0.0046

Sum of the work: 0.3952 hartree. Energy above the relaxed shape: 0.4002 hartree